Calculated positions (nm), a relaxed molecule. Atoms in the order of the SMILES, hydrogens last

## C[S@@](=O)CCOS(C)(=O)=O

20
C[S@@](=O)CCOS(C)(=O)=O
C 0.3060 -0.0902 0.0729
S 0.1280 -0.0827 0.0530
O 0.0731 -0.0177 0.1749
C 0.1288 0.0465 -0.0746
C -0.0090 0.1071 -0.0823
O -0.0990 0.0023 -0.1236
S -0.2514 0.0166 -0.0801
C -0.2493 -0.0517 0.0818
O -0.3229 -0.0700 -0.1666
O -0.2827 0.1554 -0.0718
H 0.3267 -0.1659 0.1479
H 0.3412 0.0071 0.1067
H 0.3517 -0.1182 -0.0219
H 0.2007 0.1230 -0.0451
H 0.1585 0.0010 -0.1690
H -0.0130 0.1875 -0.1554
H -0.0383 0.1458 0.0151
H -0.2243 -0.1571 0.0736
H -0.1757 0.0003 0.1425
H -0.3494 -0.0389 0.1221

Angles: C1–S2–O3 107°, C1–S2–C4 96°, O3–S2–C4 105°, S2–C4–C5 109°, C4–C5–O6 107°, C5–O6–S7 117°, O6–S7–C8 102°, O6–S7–O9 105°, O6–S7–O10 108°, C8–S7–O9 109°, C8–S7–O10 109°, O9–S7–O10 121°